Bond dissociation enthalpies of [N-]=[N+]=CCC(=O)O (calculated, gas phase, 298.15 K, some bonds left out, machine-learned potential, ±0.4 kcal/mol)

bond	radicals formed	bond dissociation enthalpy (kcal/mol)
C-C	[CH2]C=[N+]=[N-] + O=[C]O	73.1
C-H	[N-]=[N+]=C[CH]C(=O)O + hydrogen atom ([H])	74.5
C-C	[CH]=[N+]=[N-] + [CH2]C(=O)O	80.9
C-H	[N-]=[N+]=[C]CC(=O)O + hydrogen atom ([H])	96.3
C-O	[N-]=[N+]=CC[C]=O + hydroxyl radical ([OH])	108.6